Conformers (computed, gas phase, atoms numbered as in the SMILES, hydrogens last, ±0.4 kJ/mol)

**C=C(C)CC(=O)c1ccc(N)cc1**

conformer: shape | energy above the lowest (kJ/mol)
1: C1-C2-C4-C5 -131°; C2-C4-C5-O6 -105°; C4-C5-C7-C8 3°; C9-C10-N11-H23 159° | 0.00
2: C1-C2-C4-C5 -112°; C2-C4-C5-O6 4°; C4-C5-C7-C8 179°; C9-C10-N11-H23 24° | 1.44
3: C1-C2-C4-C5 10°; C2-C4-C5-O6 -102°; C4-C5-C7-C8 -4°; C9-C10-N11-H23 -25° | 2.89
4: C1-C2-C4-C5 -10°; C2-C4-C5-O6 102°; C4-C5-C7-C8 3°; C9-C10-N11-H23 -25° | 2.97

**C[C@H](c1nccnn1)[C@@H](CN(C)C)c1nsc(C(=O)O)n1**

1: C1-C2-C3-N4 -57°; C1-C2-C9-C10 -179°; C2-C9-C10-N11 -71°; C9-C10-N11-C12 -78°; C2-C9-C14-N15 121°; hydrogen bond O20-H···N21 2.15 Å | 0.00
2: C1-C2-C3-N4 -60°; C1-C2-C9-C10 -177°; C2-C9-C10-N11 -69°; C9-C10-N11-C12 158°; C2-C9-C14-N15 -66°; hydrogen bond O20-H···N21 2.14 Å | 2.12
3: C1-C2-C3-N4 -67°; C1-C2-C9-C10 -178°; C2-C9-C10-N11 175°; C9-C10-N11-C12 71°; C2-C9-C14-N15 -56°; hydrogen bond O20-H···N21 2.14 Å | 2.62
4: C1-C2-C3-N4 111°; C1-C2-C9-C10 -175°; C2-C9-C10-N11 -65°; C9-C10-N11-C12 162°; C2-C9-C14-N15 -61° | 8.64
5: C1-C2-C3-N4 -66°; C1-C2-C9-C10 -178°; C2-C9-C10-N11 173°; C9-C10-N11-C12 68°; C2-C9-C14-N15 120° | 9.34

**C=CN[C@H](C=C)B(O)O**

1: C1-C2-N3-C4 -14°; C2-N3-C4-C5 -167°; N3-C4-C5-C6 -16°; N3-C4-B7-O8 24°; C4-B7-O8-H18 -6° | 0.00
2: C1-C2-N3-C4 -13°; C2-N3-C4-C5 -66°; N3-C4-C5-C6 143°; N3-C4-B7-O8 157°; C4-B7-O8-H18 -5° | 11.05
3: C1-C2-N3-C4 -11°; C2-N3-C4-C5 -69°; N3-C4-C5-C6 -11°; N3-C4-B7-O8 -29°; C4-B7-O8-H18 2° | 16.87
4: C1-C2-N3-C4 -12°; C2-N3-C4-C5 -61°; N3-C4-C5-C6 148°; N3-C4-B7-O8 -150°; C4-B7-O8-H18 -175° | 25.65

**C[C@H](CC=O)CCN**

1: C1-C2-C3-C4 151°; C2-C3-C4-O5 -14°; C1-C2-C6-C7 -175°; C2-C6-C7-N8 65°; C6-C7-N8-H20 166°; hydrogen bond N8-H···O5 2.19 Å | 0.00
2: C1-C2-C3-C4 177°; C2-C3-C4-O5 -16°; C1-C2-C6-C7 75°; C2-C6-C7-N8 79°; C6-C7-N8-H20 60° | 3.51
3: C1-C2-C3-C4 61°; C2-C3-C4-O5 -124°; C1-C2-C6-C7 180°; C2-C6-C7-N8 54°; C6-C7-N8-H20 63° | 3.61
4: C1-C2-C3-C4 70°; C2-C3-C4-O5 6°; C1-C2-C6-C7 -59°; C2-C6-C7-N8 -60°; C6-C7-N8-H20 69° | 3.89
5: C1-C2-C3-C4 -66°; C2-C3-C4-O5 -2°; C1-C2-C6-C7 174°; C2-C6-C7-N8 53°; C6-C7-N8-H20 61° | 4.67

**O=[N+]([O-])/C=C/C1(Cl)CCCC1**

1: O1-N2-C4-C5 -180°; C4-C5-C6-Cl7 0° | 0.00
2: O1-N2-C4-C5 -179°; C4-C5-C6-Cl7 -118° | 3.31

**CC(=O)c1cccc(C(=O)CCl)c1**

1: C1-C2-C4-C5 -176°; C7-C8-C9-O10 -1°; C8-C9-C11-Cl12 -69° | 0.00
2: C1-C2-C4-C5 4°; C7-C8-C9-O10 8°; C8-C9-C11-Cl12 68° | 0.09
3: C1-C2-C4-C5 0°; C7-C8-C9-O10 0°; C8-C9-C11-Cl12 180° | 2.30
4: C1-C2-C4-C5 180°; C7-C8-C9-O10 -179°; C8-C9-C11-Cl12 180° | 3.00
5: C1-C2-C4-C5 1°; C7-C8-C9-O10 176°; C8-C9-C11-Cl12 -69° | 4.25